Calculated bond lengths and angles (isolated molecules, atoms numbered as in the SMILES, hydrogens last)

**C#C[C@H](F)OC(=O)n1cc(C(=O)O)c([Si](C)(C)CNC(C)=O)c1N**

bond	length (Å)
C1#C2	1.202
C2-C3	1.458
C3-F4	1.363
C3-O5	1.409
O5-C6	1.356
C6=O7	1.201
C6-N8	1.378
N8:C9	1.396
C9:C10	1.362
C10-C11	1.473
C11=O12	1.204
C11-O13	1.350
C10:C14	1.446
C14-Si15	1.865
Si15-C16	1.865
Si15-C17	1.870
Si15-C18	1.903
C18-N19	1.457
N19-C20	1.343
C20-C21	1.505
C20=O22	1.232
C14:C23	1.376
C23-N24	1.368
C23:N8	1.410
C1-H25	1.062
C3-H26	1.087
C9-H27	1.074
O13-H28	0.962
C16-H29	1.092
C16-H30	1.090
C16-H31	1.088
C17-H32	1.091
C17-H33	1.092
C17-H34	1.089
C18-H35	1.088
C18-H36	1.092
N19-H37	1.005
C21-H38	1.090
C21-H39	1.088
C21-H40	1.087
N24-H41	1.007
N24-H42	1.012

angle	value (degrees)
C1-C2-C3	177.8
C2-C3-F4	110.4
C2-C3-O5	107.9
F4-C3-O5	108.0
C3-O5-C6	114.6
O5-C6-O7	124.5
O5-C6-N8	109.9
O7-C6-N8	125.6
C6-N8-C9	125.4
C6-N8-C23	125.8
C9-N8-C23	108.7
N8-C9-C10	106.9
C9-C10-C11	124.5
C9-C10-C14	110.1

**CN(Cc1ccc(N)cc1)C(=O)Cc1cccs1**

bond	length (Å)
C1-N2	1.450
N2-C3	1.464
C3-C4	1.506
C4:C5	1.393
C5:C6	1.389
C6:C7	1.395
C7-N8	1.397
C7:C9	1.397
C9:C10	1.387
N2-C11	1.362
C11=O12	1.223
C11-C13	1.520
C13-C14	1.503
C14:C15	1.367
C15:C16	1.424
C16:C17	1.364
C17:S18	1.714
C10:C4	1.397
S18:C14	1.720
C1-H19	1.090
C1-H20	1.084
C1-H21	1.092
C3-H22	1.086
C3-H23	1.090
C5-H24	1.083
C6-H25	1.083
N8-H26	1.006
N8-H27	1.006
C9-H28	1.083
C10-H29	1.082
C13-H30	1.088
C13-H31	1.091
C15-H32	1.081
C16-H33	1.079
C17-H34	1.076

angle	value (degrees)
C1-N2-C3	115.7
C1-N2-C11	124.1
C3-N2-C11	117.2
N2-C3-C4	111.7
C3-C4-C5	121.3
C3-C4-C10	120.5
C5-C4-C10	118.1
C4-C5-C6	121.3
C5-C6-C7	120.3
C6-C7-N8	120.7
C6-C7-C9	118.7
N8-C7-C9	120.6
C7-C9-C10	120.6
C9-C10-C4	120.9

**O=C[C@H](/C=C\C(=O)O)Cc1ccccc1**

bond	length (Å)
O1=C2	1.208
C2-C3	1.511
C3-C4	1.493
C4=C5	1.339
C5-C6	1.473
C6=O7	1.210
C6-O8	1.349
C3-C9	1.553
C9-C10	1.505
C10:C11	1.397
C11:C12	1.389
C12:C13	1.392
C13:C14	1.389
C14:C15	1.392
C15:C10	1.393
C2-H16	1.102
C3-H17	1.091
C4-H18	1.083
C5-H19	1.080
O8-H20	0.965
C9-H21	1.089
C9-H22	1.091
C11-H23	1.083
C12-H24	1.081
C13-H25	1.081
C14-H26	1.081
C15-H27	1.083

angle	value (degrees)
O1-C2-C3	124.6
C2-C3-C4	111.6
C2-C3-C9	108.8
C4-C3-C9	110.8
C3-C4-C5	126.4
C4-C5-C6	124.0
C5-C6-O7	126.9
C5-C6-O8	111.1
O7-C6-O8	122.0
C3-C9-C10	112.6
C9-C10-C11	119.6
C9-C10-C15	121.4
C11-C10-C15	119.0
C10-C11-C12	120.5